**Computed isomers of C16H25N2O3PS (isolated molecules, 298.15 K, from a machine-learned potential, ±0.3 kcal/mol)**

isomer: relative enthalpy (kcal/mol)
C[C@H](CP(C)C)[C@H]1CS[C@H]2OC[C@H](Oc3ccc(O)nn3)[C@@H]2C1: 4.3
C[C@H](CP(C)C)[C@H]1CS[C@H]2OC[C@@H](Oc3ccc(O)nn3)[C@@H]2C1: 6.8
C[C@H](CP(C)C)[C@@H]1CS[C@H]2OC[C@H](Oc3ccc(O)nn3)[C@H]2C1: 0.0
C[C@H](CP(C)C)[C@H]1CS[C@H]2OC[C@@H](Oc3ccc(O)nn3)[C@H]2C1: 3.1